Computed bond dissociation enthalpies (isolated molecules, 298.15 K, from a machine-learned potential, ±1.6 kJ/mol)

C=CC=S:

bond: radicals formed, bond dissociation enthalpy (kJ/mol)
- C-C: [CH]=C + [CH]=S, 418.9
- C-H: [CH]=CC=S + [H], 468.8
- C-H: C=[C]C=S + [H], 396.0
- C-H: C=C[C]=S + [H], 374.1

C=CCC=S:

- C-C: [CH]=C + [CH2]C=S, 336.0
- C-C: [CH2]C=C + [CH]=S, 292.4
- C-H: [CH]=CCC=S + [H], 465.6
- C-H: C=[C]CC=S + [H], 452.0
- C-H: C=C[CH]C=S + [H], 297.0
- C-H: C=CC[C]=S + [H], 381.6

CC(=O)C=S:

- C-C: [CH3] + O=[C]C=S, 272.8
- C-C: C[C]=O + [CH]=S, 318.4
- C-H: [CH2]C(=O)C=S + [H], 400.1
- C-H: CC(=O)[C]=S + [H], 368.8

CC(C)C=S:

- C-C: [CH3] + C[CH]C=S, 282.1
- C-C: C[CH]C + [CH]=S, 349.9
- C-H: [CH2]C(C)C=S + [H], 424.4
- C-H: C[C](C)C=S + [H], 311.7
- C-H: CC(C)[C]=S + [H], 382.8

CC=S:

- C-C: [CH3] + [CH]=S, 358.8
- C-H: [CH2]C=S + [H], 345.0
- C-H: C[C]=S + [H], 383.1

CCC=S:

- C-C: [CH3] + [CH2]C=S, 293.2
- C-C: [CH2]C + [CH]=S, 353.4
- C-H: [CH2]CC=S + [H], 425.5
- C-H: C[CH]C=S + [H], 325.0
- C-H: CC[C]=S + [H], 379.7